Calculated deprotonation enthalpies of CC(=O)CC(=O)CS (isolated molecules, 298.15 K, ±1.9 kJ/mol):

| ion formed | atom | deprotonation enthalpy (kJ/mol) |
| --- | --- | --- |
| CC(=O)[CH-]C(=O)CS | C | 1396 |
| CC(=O)CC(=O)C[S-] | S | 1405 |
| CC(=O)CC(=O)[CH-]S | C | 1450 |